Computed electron affinities of radicals (isolated molecules, 298.15 K, from a machine-learned potential, ±0.03 eV)

radical: anion | electron affinity (eV)
CSc1cccc(S(=O)(=O)[N]CC(C)(C)C)c1: CSc1cccc(S(=O)(=O)[N-]CC(C)(C)C)c1 | 3.291